# Heats of reaction (calculated, gas phase, 298.15 K, ±3 kJ/mol)

| reaction | reaction enthalpy (kJ/mol) | Gibbs energy of reaction (kJ/mol) |
| --- | --- | --- |
| C=CC(COC)CC(C=C)c1ccc(Cl)cc1 + BrBr (bromine) ⇌ C=CC(CC(COC)C(Br)CBr)c1ccc(Cl)cc1 | -114 | -64 |
| C=CC(Cc1ccccc1)CC(C=C)C(F)(F)F + C (methane) ⇌ C=CCCC(C=C)C(F)(F)F + CCc1ccccc1 (ethylbenzene) | 16 | 2 |
| C=CC(Cc1ccccc1)CC(C=C)C1CC1 + C=CC=C (1,3-butadiene) ⇌ C=CC(Cc1ccccc1)CC(C1CC=CCC1)C1CC1 | -160 | -93 |
| C=CC(Cl)CC(C=C)C(C)(C)C + C (methane) ⇌ C=CC(C)CC(Cl)C=C + CC(C)C (isobutane) | 12 | 3 |
| C=CC(Cl)CC(C=C)C=C + Br (hydrogen bromide) ⇌ C=CC(C=C)CC(Cl)C(C)Br | -82 | -34 |
| C=CC(Cl)CC(C=C)c1ccc(F)cc1 + ClCl (chlorine) ⇌ C=CC(CC(Cl)(Cl)C=C)c1ccc(F)cc1 + Cl (hydrogen chloride) | -105 | -99 |
| C=CC(F)CC(C=C)C(F)(F)F + Cl (hydrogen chloride) ⇌ C=CC(F)CC(C(C)Cl)C(F)(F)F | -55 | -6 |
| C=CC(F)CC(C=C)CC#N + C (methane) ⇌ C=CC (propene) + C=CC(CC#N)CCF | 29 | 20 |